# Isomers (computed, gas phase, 298.15 K, from a machine-learned potential, ±0.3 kcal/mol)

## C3H4BrN

isomer          relative enthalpy (kcal/mol)
N#CCCBr         0.0
C[C@@H](Br)C#N  2.0
N=C/C=C/Br      18.6

## C20H26N2O2

isomer                                                       relative enthalpy (kcal/mol)
c1ccc(NC[C@@H]2CCO[C@@H]3COC[C@@H](Cc4cc[nH]c4)[C@@H]23)cc1  0.0
c1ccc(NC[C@@H]2CCO[C@@H]3COC[C@@H](Cc4cc[nH]c4)[C@H]23)cc1   4.8
c1ccc(NC[C@@H]2CCO[C@@H]3COC[C@H](Cc4cc[nH]c4)[C@H]23)cc1    5.0
c1ccc(NC[C@@H]2CCO[C@@H]3COC[C@H](Cc4cc[nH]c4)[C@@H]23)cc1   5.1